## Calculated electron affinities of radicals (gas phase, 298.15 K, ±0.5 kcal/mol)

{"radical": "C=CCOC(=O)[C](N)C(N)=O", "anion": "C=CCOC(=O)[C-](N)C(N)=O", "electron_affinity_kcal_per_mol": 40.5}
{"radical": "C=CCOC(=O)C([NH])C(N)=O", "anion": "C=CCOC(=O)C([NH-])C(N)=O", "electron_affinity_kcal_per_mol": 43.9}
{"radical": "C=CCOC(=O)C(N)C([NH])=O", "anion": "C=CCOC(=O)C(N)C([NH-])=O", "electron_affinity_kcal_per_mol": 70.6}